## Geometry, calculated (gas phase, Å, at the energy minimum)

16
C4H10FN
N -1.3774 -0.4598 -0.6933
H 0.7084 -1.3151 0.6567
H -1.6830 -1.2086 -0.0819
H 2.4485 -1.2486 -1.0528
H -0.2460 1.2631 -0.6201
H -1.8673 1.4037 1.2753
C -0.9218 0.8713 1.3750
F 1.9583 0.5703 -1.7431
C 0.8941 -0.3592 0.1559
H -1.0820 0.0196 2.0396
C 1.5561 -0.6356 -1.1697
C -0.4233 0.3946 0.0168
H -0.2031 1.5399 1.8501
H 1.5827 0.2065 0.7855
H -2.2066 0.0675 -0.9337
H 0.8623 -1.1097 -1.8602
SMILES: C[C@H](N)CCF

46
C13H25N5OSSi
H 4.7069 2.4901 0.8898
N -3.6944 2.2511 -2.3038
S 1.0160 1.3517 1.6433
H -5.5008 -1.1230 0.9603
H 4.8014 0.3233 -1.3593
H -0.3489 -0.4583 -1.9080
H -0.8841 -1.8376 0.0631
H -2.5317 -1.3342 -1.4902
H 2.1503 1.6060 -0.3779
C -3.5935 -1.3307 0.3241
H -4.0854 0.5673 -4.2128
H 3.9843 2.1054 2.4539
C 2.0296 0.7205 0.2551
C -1.1433 -0.7707 0.0253
H -4.3487 -0.7788 -3.0957
O -3.3234 -2.3348 0.9583
N -1.2155 -0.2024 1.3686
C 3.5633 -1.1441 2.1587
C -3.4308 0.9710 -2.2673
H 4.3067 -1.3292 -0.9879
H 5.5597 1.4379 2.0173
C -2.8794 1.8072 -0.3472
H 1.4185 -1.3341 -0.0876
H 3.0671 -2.0274 1.7530
C 1.3315 -0.3593 -0.5760
N -4.8082 -0.7431 0.3409
H 2.9974 -0.7990 3.0247
C 4.5736 1.7005 1.6312
N -3.3406 2.7851 -1.0757
H -0.3215 0.9925 -0.9207
H -0.1929 0.0342 3.1427
H 4.5493 -1.4562 2.5077
H -2.4930 1.8730 0.6541
C 0.0448 -0.1006 2.0892
H 5.7599 -0.6577 -0.2543
N -2.9130 0.6277 -1.0454
H -2.7265 -0.4444 -3.7100
C -0.1407 -0.0830 -0.9023
H 0.6766 -0.9905 2.0039
H 1.8927 -0.4495 -1.5085
H -1.8207 -0.8095 1.9119
C 4.7405 -0.4220 -0.5643
C -3.6587 0.0156 -3.3810
C -2.5451 -0.7023 -0.6002
H -4.9669 0.1509 -0.0854
Si 3.7379 0.2112 0.8843
SMILES: Cc1nncn1[C@H](C(N)=O)[C@H]1CC[C@H]([Si](C)(C)C)SCN1

46
C13H25N5OSSi
H -4.0640 -1.5232 -3.5978
H 3.0267 0.2791 3.3622
H 4.6711 -0.3421 3.2516
H -0.3071 -1.8026 1.6219
H 5.1811 1.8749 1.0491
C -3.5226 2.8591 -1.0904
H 1.2696 1.3908 1.3382
C 4.1782 1.6785 0.6664
C -0.8347 -0.3760 -0.7147
S 1.6365 -2.1603 0.2467
O -1.6016 -1.3388 -3.2476
H -0.5484 1.5716 0.0333
C -3.8185 -0.4459 0.3253
C -2.0865 0.1416 -1.4373
H 4.6431 -2.2879 0.3376
N -3.1954 0.4121 -0.5426
C 4.8806 -1.2435 0.1352
H 4.1862 1.8917 -0.4036
H -0.3080 -3.3436 0.7832
H -4.2032 3.6304 -0.7434
H 3.5010 2.3865 1.1460
H -1.8282 1.0930 -1.9063
C -0.1370 -2.2759 0.6585
H 4.8580 -1.0975 -0.9458
H -2.5004 3.1836 -0.8952
H -4.4826 -0.5443 -2.2317
H -3.6439 2.7433 -2.1675
N -4.7901 1.4765 0.5321
H 3.3024 -1.4356 3.0379
Si 3.6896 -0.0966 0.9981
C 1.9471 -0.3562 0.3011
C 3.6669 -0.4284 2.8335
H 0.7844 -0.1031 2.0811
H -3.5190 -1.4721 0.4360
H 1.9408 0.0107 -0.7299
H -0.0290 -0.3298 -1.4538
C 0.8910 0.3901 1.1146
C -2.4681 -0.7900 -2.5933
C -3.8458 1.6053 -0.3634
N -4.7726 0.1637 0.9718
H -1.0172 -2.3275 -1.1488
N -1.0744 -1.7610 -0.3094
H 5.9007 -1.0579 0.4753
H -1.2753 0.4979 1.2033
N -3.7874 -0.9003 -2.8604
C -0.4939 0.5597 0.4433
SMILES: Cc1nncn1[C@H](C(N)=O)[C@H]1CC[C@@H]([Si](C)(C)C)SCN1

46
C13H25N5OSSi
H 3.4516 2.5884 -3.7145
C -1.1094 0.1028 1.2904
Si -1.8630 -0.3796 2.9588
C -0.4021 -0.8546 -1.0210
C 2.2691 -1.6885 -3.1466
H -2.7397 0.5965 -1.1369
H 3.3757 1.2460 -0.6099
H 1.6435 -1.8819 -4.0015
H 0.1681 -1.5862 3.7287
H -0.9191 -1.2742 -1.8887
S -1.8409 1.7115 0.7908
C 3.3143 0.2139 -0.2667
N 2.9554 1.7366 -3.5264
H -3.7419 -1.7324 2.0600
H 0.5885 0.9801 -0.4974
H 4.2502 -0.0579 0.2121
H 2.5154 0.1520 0.4721
H -0.6838 1.3739 4.2518
H -4.1122 -1.1113 3.6657
H -2.2894 1.9246 3.7714
C -2.1244 1.4809 -0.9996
H 0.5792 0.2387 -3.4273
N -0.9656 1.4204 -1.8552
H -0.5637 2.3462 -1.9461
C 1.8432 1.8108 -2.7606
H -4.2111 -0.0409 2.2651
N 3.7695 -1.8253 -1.6038
C -0.8920 -1.8283 3.6362
C 1.1341 0.4673 -2.5142
C 3.0834 -0.7299 -1.3900
H -1.2555 -2.0980 4.6292
C -3.6478 -0.8615 2.7104
O 1.4120 2.8629 -2.3291
N 3.2487 -2.4389 -2.7280
H -2.1072 0.7962 5.1163
C -1.2990 -0.9832 0.2324
H -2.3513 -1.0274 -0.0465
H 0.4776 -1.4763 -0.8538
C 0.0992 0.5440 -1.3766
H 3.3678 0.8594 -3.7829
H -0.0371 0.2686 1.4425
N 2.1160 -0.5895 -2.3508
H -0.9802 -2.7129 3.0042
C -1.7234 1.0650 4.1307
H -2.7250 2.3429 -1.2842
H -1.0777 -1.9509 0.6896
SMILES: Cc1nncn1[C@H](C(N)=O)[C@@H]1CC[C@H]([Si](C)(C)C)SCN1

18
C6H6F2N2O2
H -2.1387 -1.9886 -1.3060
N 1.7356 0.6029 -1.1892
C 1.1719 0.7629 0.0142
H 0.9410 0.7076 2.7820
C -0.0203 0.1404 0.3569
F -1.7757 -2.2586 0.6365
H -0.6985 1.0444 3.3800
C 1.0968 -0.1819 -2.0404
H 0.0290 2.1070 2.1550
C -0.0490 1.0792 2.5132
O -0.6580 0.2470 1.5406
C -0.5947 -0.6674 -0.6326
H 2.4481 0.1586 -3.2703
C -1.8848 -1.4150 -0.4178
H 1.6990 1.4047 0.7048
N -0.0446 -0.8319 -1.8265
O 1.6363 -0.3588 -3.2550
F -2.8935 -0.5525 -0.1454
SMILES: COc1cnc(O)nc1C(F)F

23
C6H12N4O
H -1.9717 -1.4930 -1.7793
C 1.1679 1.0969 0.0464
H -0.5057 0.3907 -1.9848
C -0.3420 0.4012 2.5169
O -2.8541 0.1786 -1.2812
C -0.1437 0.9463 3.5753
C -0.2852 0.6255 0.1261
H 2.4176 -1.6711 -1.3321
C -0.5741 -0.2449 -1.0945
H 0.2710 -1.9467 -0.4410
H -1.3225 -0.7691 1.2383
H 1.8459 -0.2358 -2.1863
C 1.7372 -0.8251 -1.2738
H 1.2542 1.7922 -0.7926
N 2.1194 0.0138 -0.1533
H 1.4303 1.6419 0.9516
N 0.3658 -1.3393 -1.2490
H 2.1631 -0.5462 0.6892
N -0.4900 -0.2010 1.3181
H -3.4561 0.1338 -0.5355
N -1.8962 -0.8512 -0.9961
H -0.9525 1.4933 0.1229
H 0.0214 1.4093 4.5146
SMILES: C#CN[C@H]1CNCN[C@H]1NO